Electron affinities of radicals, computed (isolated molecules, 298.15 K, ±2 kJ/mol)

{"radical": "[O]C(=O)CNC(=O)CO[N+](=O)[O-]", "anion": "O=C([O-])CNC(=O)CO[N+](=O)[O-]", "electron_affinity_kj_per_mol": 410.2}
{"radical": "O=C(O)[CH]NC(=O)CO[N+](=O)[O-]", "anion": "O=C(O)[CH-]NC(=O)CO[N+](=O)[O-]", "electron_affinity_kj_per_mol": 223.9}
{"radical": "O=C(O)C[N]C(=O)CO[N+](=O)[O-]", "anion": "O=C(O)C[N-]C(=O)CO[N+](=O)[O-]", "electron_affinity_kj_per_mol": 399.7}
{"radical": "COC(=O)[C]1CCCC(CO)C1", "anion": "COC(=O)[C-]1CCCC(CO)C1", "electron_affinity_kj_per_mol": 156.1}
{"radical": "COC(=O)C1CCCC(C[O])C1", "anion": "COC(=O)C1CCCC(C[O-])C1", "electron_affinity_kj_per_mol": 195.7}
{"radical": "CCc1cccc(S(=O)(=O)[N]CCN)c1", "anion": "CCc1cccc(S(=O)(=O)[N-]CCN)c1", "electron_affinity_kj_per_mol": 316.0}
{"radical": "[CH2]C(=O)CNC(=O)NCS(C)(=O)=O", "anion": "[CH2-]C(=O)CNC(=O)NCS(C)(=O)=O", "electron_affinity_kj_per_mol": 281.1}
{"radical": "CC(=O)[CH]NC(=O)NCS(C)(=O)=O", "anion": "CC(=O)[CH-]NC(=O)NCS(C)(=O)=O", "electron_affinity_kj_per_mol": 231.8}
{"radical": "CC(=O)C[N]C(=O)NCS(C)(=O)=O", "anion": "CC(=O)C[N-]C(=O)NCS(C)(=O)=O", "electron_affinity_kj_per_mol": 327.6}
{"radical": "CC(=O)CNC(=O)[N]CS(C)(=O)=O", "anion": "CC(=O)CNC(=O)[N-]CS(C)(=O)=O", "electron_affinity_kj_per_mol": 339.4}
{"radical": "CC(=O)CNC(=O)N[CH]S(C)(=O)=O", "anion": "CC(=O)CNC(=O)N[CH-]S(C)(=O)=O", "electron_affinity_kj_per_mol": 242.7}
{"radical": "[CH2]S(=O)(=O)CNC(=O)NCC(C)=O", "anion": "[CH2-]S(=O)(=O)CNC(=O)NCC(C)=O", "electron_affinity_kj_per_mol": 242.8}
{"radical": "[O]c1cnc(S)nc1", "anion": "[O-]c1cnc(S)nc1", "electron_affinity_kj_per_mol": 274.6}
{"radical": "Oc1cnc([S])nc1", "anion": "Oc1cnc([S-])nc1", "electron_affinity_kj_per_mol": 257.5}
{"radical": "[O]NC1(F)CNCO1", "anion": "[O-]NC1(F)CNCO1", "electron_affinity_kj_per_mol": 120.9}
{"radical": "CCOc1c(C([O])=O)cc([Si](C)(C)C)cc1C(=O)OC", "anion": "CCOc1c(C(=O)[O-])cc([Si](C)(C)C)cc1C(=O)OC", "electron_affinity_kj_per_mol": 365.8}
{"radical": "C=CCC1=CC(C(C)C)=N[N]1", "anion": "C=CCc1cc(C(C)C)n[n-]1", "electron_affinity_kj_per_mol": 273.2}
{"radical": "[C]#CCC(CC#C)(OC)OC", "anion": "[C-]#CCC(CC#C)(OC)OC", "electron_affinity_kj_per_mol": 301.0}
{"radical": "[NH]CCOCOCOc1ccccc1", "anion": "[NH-]CCOCOCOc1ccccc1", "electron_affinity_kj_per_mol": 100.5}